## Isomers, computed (isolated molecules, 298.15 K)

### C5H9ClO4 (±0.5 kcal/mol)

isomer	ΔH relative to the lowest isomer listed (kcal/mol)
O=C(O)CC[C@H](O)[C@H](O)Cl	0.0
CO[C@](O)(Cl)CCC(=O)O	1.2
CC(=O)O[C@H](O)[C@H](O)CCl	4.8
COC(CCl)(OC)C(=O)O	27.0

### C10H12 (±0.2 kcal/mol)

isomer	ΔH relative to the lowest isomer listed (kcal/mol)
CC#C[C@H]1CC[C@@H]1C#CC	0.0
CC#C[C@H]1CC[C@H]1C#CC	1.5

### C13H21F2N3O3Si (±0.3 kcal/mol)

isomer	ΔH relative to the lowest isomer listed (kcal/mol)
C[Si](C)(C)[C@H]1OC[C@H]2C[C@H](OCn3cnnc3C(F)F)O[C@H]21	0.0
C[Si](C)(C)[C@H]1OC[C@H]2C[C@H](OCn3cnnc3C(F)F)O[C@@H]21	19.0
C[Si](C)(C)[C@H]1OC[C@@H]2C[C@@H](OCn3cnnc3C(F)F)O[C@H]21	19.8

### C10H15NO3 (±0.6 kcal/mol)

isomer	ΔH relative to the lowest isomer listed (kcal/mol)
OCCC[C@H](O)[C@@H](O)c1ccncc1	0.0
COc1ccc(C[C@H](O)[C@@H](N)O)cc1	0.0
CO[C@](O)(CCO)Cc1ccncc1	2.6
NC[C@H](O)[C@H](O)COc1ccccc1	4.0
CC(=O)NC(=O)/C=C/[C@H](O)C1CCC1	5.4
COc1ccc([C@](O)(CN)OC)cc1	6.2
COCC[C@H](O)[C@@H](O)c1ccncc1	9.1
COC(Cc1ccncc1)(OC)OC	18.7

### C10H8N2O (±0.2 kcal/mol)

isomer	ΔH relative to the lowest isomer listed (kcal/mol)
N#Cc1ccc(C/N=C/C=O)cc1	0.0
N#Cc1ccc(C/N=C\C=O)cc1	5.3

### C10H8ClNO2 (±0.6 kcal/mol)

isomer	ΔH relative to the lowest isomer listed (kcal/mol)
N#Cc1ccc([C@H](CCl)C(=O)O)cc1	0.0
COC(=O)c1ccc2c(Cl)c[nH]c2c1	1.3
CC(=O)Oc1cccc2cc(Cl)[nH]c12	2.0
CC(=O)Nc1ccc2cc(Cl)oc2c1	7.2
N#Cc1ccc(COC(=O)CCl)cc1	13.3
N#CCOC(=O)Cc1ccc(Cl)cc1	15.4
O=C[C@H]1NC(=O)[C@@H]1c1ccc(Cl)cc1	24.3
CC(=O)Cc1cccc2c(Cl)onc12	49.0

### C4H11PS (±0.3 kcal/mol)

isomer	ΔH relative to the lowest isomer listed (kcal/mol)
CP(C)CCS	0.0
CSCP(C)C	0.9
CC(C)[P@H]CS	5.8

### C11H16N2S (±0.2 kcal/mol)

isomer	ΔH relative to the lowest isomer listed (kcal/mol)
C1CC[C@H]2Cc3nnsc3C[C@@H]2CC1	0.0
C1CC[C@H]2Cc3nnsc3C[C@H]2CC1	2.3